**Calculated proton affinities (isolated molecules, 298.15 K, ±0.5 kcal/mol)**

COC(=O)CC(C)N

ion formed	atom	proton affinity (kcal/mol)
COC(=O)CC(C)[NH3+]	N	227.6

COc1cc(S)on1

ion formed	atom	proton affinity (kcal/mol)
COc1cc(S)o[nH+]1	N	210.4
COc1cc([SH2+])on1	S	174.7
C[OH+]c1cc(S)on1	O	173.5

CC(=O)CSCC=O

ion formed	atom	proton affinity (kcal/mol)
CC(=[OH+])CSCC=O	O	208.7
CC(=O)C[SH+]CC=O	S	197.5

C[Si](C)(C)COC=O

ion formed	atom	proton affinity (kcal/mol)
C[Si](C)(C)COC=[OH+]	O	195.4
C[Si](C)(C)C[OH+]C=O	O	177.9

CP(C)c1nnno1

ion formed	atom	proton affinity (kcal/mol)
C[PH+](C)c1nnno1	P	201.7
CP(C)c1[nH+]nno1	N	200.0
CP(C)c1n[nH+]no1	N	189.6
CP(C)c1nn[nH+]o1	N	180.2

OCc1c[nH]c(F)n1

ion formed	atom	proton affinity (kcal/mol)
OCc1c[nH]c(F)[nH+]1	N	219.4